Dissociation curves, calculated (gas phase, molecules kept rigid in the shapes that they have in contact, zero with the same shapes far apart, from a machine-learned potential, ±0.4 kJ/mol)

CC(C)BC[SiH3] and c1ccoc1, B···C

distance (Å): interaction energy (kJ/mol)
3.03: -5.7
3.23: -11.2
3.43: -12.4
3.63: -11.7
3.83: -10.2
4.13: -7.8
4.43: -5.7
4.93: -3.4
5.43: -2.0
6.43: -0.8
7.43: -0.4
9.43: -0.1

CC(=S)[S@@](C)=O and C=C, S···C

3.20: -7.5
3.40: -12.9
3.60: -14.2
3.80: -13.5
4.00: -12.0
4.30: -9.4
4.60: -7.1
5.10: -4.3
5.60: -2.6
6.60: -1.0
7.60: -0.5
9.60: -0.2

CO/C=C(/C)O and COC, C···C

2.96: -4.7
3.16: -13.9
3.36: -15.9
3.56: -14.9
3.76: -12.8
4.06: -9.6
4.36: -7.0
4.86: -4.1
5.36: -2.5
6.36: -1.1
7.36: -0.6
9.36: -0.2